Conformers (computed, isolated molecules, atoms numbered as in the SMILES, hydrogens last, ±0.4 kJ/mol)

CC(=O)Nc1cccc(/C=C\CBr)c1:

conformer	shape	relative energy (kJ/mol)
1	C1-C2-N4-C5 -177°; C2-N4-C5-C6 -5°; C8-C9-C10-C11 141°; C10-C11-C12-Br13 104°	0.00
2	C1-C2-N4-C5 -177°; C2-N4-C5-C6 -2°; C8-C9-C10-C11 40°; C10-C11-C12-Br13 -105°	3.82
3	C1-C2-N4-C5 -177°; C2-N4-C5-C6 -3°; C8-C9-C10-C11 -40°; C10-C11-C12-Br13 106°	3.86
4	C1-C2-N4-C5 -175°; C2-N4-C5-C6 163°; C8-C9-C10-C11 -141°; C10-C11-C12-Br13 126°	4.44
5	C1-C2-N4-C5 -179°; C2-N4-C5-C6 167°; C8-C9-C10-C11 -142°; C10-C11-C12-Br13 128°	4.85

CC(=O)Nc1cccc(/C=C/CC#N)c1:

conformer	shape	relative energy (kJ/mol)
1	C1-C2-N4-C5 178°; C2-N4-C5-C6 -178°; C8-C9-C10-C11 177°; C10-C11-C12-C13 0°	0.00
2	C1-C2-N4-C5 -176°; C2-N4-C5-C6 -4°; C8-C9-C10-C11 -11°; C10-C11-C12-C13 1°	2.70
3	C1-C2-N4-C5 176°; C2-N4-C5-C6 -178°; C8-C9-C10-C11 169°; C10-C11-C12-C13 121°	4.63
4	C1-C2-N4-C5 177°; C2-N4-C5-C6 7°; C8-C9-C10-C11 -163°; C10-C11-C12-C13 0°	4.91
5	C1-C2-N4-C5 -177°; C2-N4-C5-C6 177°; C8-C9-C10-C11 -14°; C10-C11-C12-C13 -124°	5.52

CC(=O)Nc1cccc(/C=C/CC(=O)O)c1:

conformer	shape	relative energy (kJ/mol)
1	C1-C2-N4-C5 -179°; C2-N4-C5-C6 -3°; C8-C9-C10-C11 161°; C10-C11-C12-C13 -130°; C11-C12-C13-O14 -16°	0.00
2	C1-C2-N4-C5 177°; C2-N4-C5-C6 1°; C8-C9-C10-C11 161°; C10-C11-C12-C13 -130°; C11-C12-C13-O14 -16°	0.03
3	C1-C2-N4-C5 177°; C2-N4-C5-C6 -177°; C8-C9-C10-C11 15°; C10-C11-C12-C13 130°; C11-C12-C13-O14 18°	0.29
4	C1-C2-N4-C5 178°; C2-N4-C5-C6 -177°; C8-C9-C10-C11 172°; C10-C11-C12-C13 -118°; C11-C12-C13-O14 124°	0.82
5	C1-C2-N4-C5 177°; C2-N4-C5-C6 -176°; C8-C9-C10-C11 -8°; C10-C11-C12-C13 120°; C11-C12-C13-O14 -124°	2.12

CC(=O)Nc1cccc(/C=C\CC(C)(C)C)c1:

conformer	shape	relative energy (kJ/mol)
1	C1-C2-N4-C5 -173°; C2-N4-C5-C6 154°; C8-C9-C10-C11 -144°; C10-C11-C12-C13 -122°; C11-C12-C13-C14 63°	0.00
2	C1-C2-N4-C5 178°; C2-N4-C5-C6 -5°; C8-C9-C10-C11 127°; C10-C11-C12-C13 -108°; C11-C12-C13-C14 -58°	4.74
3	C1-C2-N4-C5 177°; C2-N4-C5-C6 6°; C8-C9-C10-C11 -131°; C10-C11-C12-C13 120°; C11-C12-C13-C14 63°	4.78
4	C1-C2-N4-C5 -177°; C2-N4-C5-C6 1°; C8-C9-C10-C11 43°; C10-C11-C12-C13 130°; C11-C12-C13-C14 64°	5.01
5	C1-C2-N4-C5 -176°; C2-N4-C5-C6 -2°; C8-C9-C10-C11 53°; C10-C11-C12-C13 113°; C11-C12-C13-C14 -62°	5.08